# Interaction energies of S/C=C/CCl and c1cnc[nH]1, Cl···N, computed (isolated molecules, molecules kept rigid in the shapes that they have in contact, zero with the same shapes far apart, ±0.1 kcal/mol)

| distance (Å) | interaction energy (kcal/mol) |
| --- | --- |
| 2.97 | -4.4 |
| 3.17 | -7.0 |
| 3.37 | -7.6 |
| 3.57 | -7.2 |
| 3.77 | -6.5 |
| 4.07 | -5.2 |
| 4.37 | -4.1 |
| 4.87 | -2.7 |
| 5.37 | -1.8 |
| 6.37 | -0.9 |
| 7.37 | -0.5 |
| 9.37 | -0.2 |